Geometry and vibrations (computed, gas phase, Å, at the energy minimum)

CCO[C@H]1C[C@@](O)(C=O)[C@H](Oc2ncc(NC)c(C(=O)O)n2)S1, C13H17N3O6S

Vibrational wavenumbers, cm⁻¹: 17, 26, 33, 35, 47, 64, 80, 86, 103, 131, 131, 179, 181, 196, 204, 216, 226, 255, 274, 293, 315, 331, 346, 380, 384, 397, 400, 407, 438, 448, 480, 506, 523, 533, 562, 583, 618, 625, 632, 685, 721, 760, 773, 782, 806, 820, 827, 828, 856, 883, 926, 942, 949, 977, 1007, 1044, 1077, 1079, 1105, 1126, 1129, 1144, 1156, 1162, 1165, 1191, 1199, 1211, 1241, 1254, 1275, 1295, 1308, 1327, 1338, 1342, 1356, 1368, 1396, 1406, 1419, 1438, 1442, 1455, 1467, 1474, 1483, 1494, 1500, 1510, 1517, 1534, 1537, 1609, 1655, 1761, 1766, 3001, 3012, 3016, 3042, 3050, 3053, 3065, 3070, 3074, 3131, 3133, 3134, 3150, 3188, 3607, 3687, 3772
Zero-point energy: 194.7 kcal/mol
Entropy at 298.15 K (vibrations below 60 cm^-1 counted as 60): 663.7 J/(mol K)
Rotational constants (GHz): 0.456, 0.144, 0.129

40
CCO[C@H]1C[C@@](O)(C=O)[C@H](Oc2ncc(NC)c(C(=O)O)n2)S1
C 1.0536 -1.8471 4.8443
C 0.4962 -2.8344 3.8501
O -0.4586 -2.1556 3.0455
C -1.0134 -2.9556 2.0321
C -2.1149 -2.1586 1.3681
C -1.4893 -1.1424 0.3875
O -2.2271 -1.0864 -0.7982
C -1.4951 0.2340 1.0327
O -2.2616 1.0913 0.6628
C -0.0198 -1.6081 0.1179
O 0.3327 -1.5863 -1.2444
C 0.5105 -0.3556 -1.7626
N 0.7702 -0.3502 -3.0762
C 0.9229 0.8353 -3.6259
C 0.8302 2.0571 -2.9093
N 0.9844 3.2533 -3.5288
C 1.1897 3.3814 -4.9500
C 0.5914 1.9019 -1.5367
C 0.5122 3.0764 -0.6452
O 0.5309 4.2258 -1.0387
O 0.4332 2.7660 0.6526
N 0.4291 0.6889 -0.9763
S 0.1490 -3.3234 0.6837
H 1.7814 -2.3365 5.4895
H 1.5476 -1.0272 4.3264
H 0.2595 -1.4370 5.4651
H 1.2857 -3.2392 3.2117
H 0.0048 -3.6716 4.3577
H -1.3654 -3.9082 2.4369
H -2.7284 -2.8222 0.7632
H -2.7445 -1.6777 2.1175
H -2.6269 -0.2041 -0.8116
H -0.8108 0.3829 1.8794
H 0.6679 -0.9829 0.6861
H 1.1322 0.8462 -4.6873
H 0.8447 4.0687 -2.9567
H 0.3686 2.9458 -5.5238
H 2.1210 2.9088 -5.2674
H 1.2491 4.4382 -5.1904
H 0.3575 3.6083 1.1187

CC(=O)COc1ccncc1S(=O)(=O)Nc1nccc2c1CCN2, C15H16N4O4S

Vibrational wavenumbers, cm⁻¹: 12, 22, 36, 50, 56, 70, 84, 115, 136, 140, 162, 165, 195, 228, 241, 263, 276, 289, 300, 326, 346, 368, 432, 437, 465, 486, 505, 511, 516, 545, 551, 555, 574, 591, 606, 638, 649, 690, 714, 754, 758, 768, 780, 780, 832, 833, 838, 867, 895, 896, 928, 961, 962, 977, 1006, 1012, 1055, 1067, 1068, 1084, 1087, 1095, 1103, 1132, 1186, 1206, 1209, 1214, 1243, 1246, 1265, 1267, 1283, 1294, 1297, 1313, 1329, 1335, 1346, 1379, 1381, 1402, 1429, 1447, 1458, 1466, 1478, 1479, 1487, 1493, 1516, 1522, 1538, 1618, 1625, 1634, 1666, 1780, 3019, 3044, 3047, 3071, 3117, 3120, 3129, 3165, 3171, 3174, 3179, 3204, 3207, 3217, 3517, 3621
Zero-point energy: 194.0 kcal/mol
Entropy at 298.15 K (vibrations below 60 cm^-1 counted as 60): 633.0 J/(mol K)
Rotational constants (GHz): 0.421, 0.155, 0.146

40
CC(=O)COc1ccncc1S(=O)(=O)Nc1nccc2c1CCN2
C 2.5739 0.5884 4.2440
C 2.3416 1.8937 3.5415
O 2.3656 2.9684 4.0960
C 2.1048 1.8494 2.0366
O 1.5902 0.6067 1.5831
C 0.2862 0.3618 1.8085
C -0.5623 1.1766 2.5498
C -1.8917 0.7903 2.6869
N -2.4253 -0.3081 2.1537
C -1.6010 -1.0808 1.4419
C -0.2540 -0.8035 1.2511
S 0.7273 -1.8841 0.2658
O -0.1664 -2.8445 -0.2906
O 1.8770 -2.2857 1.0010
N 1.2900 -0.9290 -0.9593
C 0.3369 -0.1645 -1.6985
N 0.2862 1.1365 -1.3808
C -0.5839 1.8948 -2.0528
C -1.4486 1.4271 -3.0343
C -1.3620 0.0754 -3.3444
C -0.4471 -0.7438 -2.6729
C -0.4924 -2.1158 -3.2932
C -1.8392 -2.0741 -4.0315
N -2.0254 -0.6424 -4.3158
H 1.6372 0.0309 4.2923
H 2.9346 0.7812 5.2489
H 3.2761 -0.0302 3.6864
H 1.4683 2.6794 1.7339
H 3.0716 1.9557 1.5462
H -0.2236 2.0895 3.0154
H -2.5641 1.4131 3.2626
H -2.0188 -1.9711 0.9929
H 1.9895 -0.3102 -0.5604
H -0.5970 2.9427 -1.7823
H -2.1355 2.0954 -3.5323
H -0.4340 -2.9241 -2.5735
H 0.3318 -2.2171 -4.0029
H -2.6355 -2.4459 -3.3804
H -1.8365 -2.6510 -4.9522
H -2.9443 -0.3309 -4.5801

CSc1cccc(/C=C/CC(N)=O)c1, C11H13NOS

Vibrational wavenumbers, cm⁻¹: 12, 33, 39, 57, 82, 117, 171, 199, 220, 236, 250, 262, 314, 322, 422, 431, 443, 485, 533, 555, 588, 635, 682, 696, 717, 754, 784, 825, 868, 890, 898, 914, 958, 976, 986, 988, 999, 1012, 1096, 1100, 1112, 1134, 1196, 1205, 1243, 1297, 1307, 1334, 1347, 1353, 1362, 1372, 1444, 1469, 1477, 1495, 1521, 1616, 1618, 1639, 1703, 1768, 3046, 3054, 3113, 3134, 3137, 3149, 3157, 3163, 3185, 3204, 3218, 3605, 3745
Zero-point energy: 136.5 kcal/mol
Entropy at 298.15 K (vibrations below 60 cm^-1 counted as 60): 512.6 J/(mol K)
Rotational constants (GHz): 1.782, 0.201, 0.191

27
CSc1cccc(/C=C/CC(N)=O)c1
C 2.7260 -3.9320 -2.2444
S 1.6653 -3.6185 -0.8310
C 1.4585 -1.8739 -0.8835
C 2.0500 -1.0369 -1.8246
C 1.8173 0.3374 -1.7637
C 1.0067 0.8834 -0.7846
C 0.4009 0.0514 0.1674
C -0.4760 0.5596 1.2300
C -0.9143 1.8164 1.3711
C -1.8228 2.2556 2.4747
C -3.2377 2.6186 2.0378
N -3.6991 1.9475 0.9526
O -3.9098 3.4268 2.6469
C 0.6392 -1.3186 0.1056
H 2.2482 -3.6246 -3.1717
H 3.6896 -3.4405 -2.1333
H 2.8774 -5.0085 -2.2627
H 2.6910 -1.4322 -2.5974
H 2.2853 0.9835 -2.4933
H 0.8539 1.9524 -0.7531
H -0.7903 -0.1768 1.9640
H -0.6289 2.5746 0.6503
H -1.4349 3.1358 2.9844
H -1.9186 1.4636 3.2202
H -4.6360 2.1278 0.6439
H -3.1196 1.2982 0.4558
H 0.1789 -1.9702 0.8389

S=CCBr, C2H3BrS

Vibrational wavenumbers, cm⁻¹: 67, 261, 347, 618, 791, 899, 987, 1145, 1169, 1220, 1388, 1473, 3094, 3113, 3184
Zero-point energy: 28.2 kcal/mol
Entropy at 298.15 K (vibrations below 60 cm^-1 counted as 60): 317.0 J/(mol K)
Rotational constants (GHz): 18.289, 1.202, 1.174

7
S=CCBr
S -2.0728 -0.5552 -0.5932
C -0.7147 0.2906 -0.3944
C 0.5572 -0.2897 0.1144
Br 1.0891 0.6871 1.7160
H -0.6761 1.3498 -0.6387
H 0.4472 -1.3315 0.3900
H 1.3701 -0.1510 -0.5940